**Calculated reaction thermochemistry (gas phase, 298.15 K, ±3 kJ/mol)**

reaction	type	ΔH (kJ/mol)	ΔG (kJ/mol)
CC(C)(C)CC=Cc1cccc(O)c1 + hydrogen bromide, Br → CC(C)(C)CC(Br)Cc1cccc(O)c1	addition of hydrogen bromide to the C=C bond	-57	-8
CC(C)(C)CC=Cc1cccc(O)c1 + water, O → CC(C)(C)CCC(O)c1cccc(O)c1	addition of water to the C=C bond	-29	19
CC(C)(C)CC=Cc1cccc(O)c1 + chlorine, ClCl → CC(C)(C)CC=Cc1ccc(Cl)c(O)c1 + hydrogen chloride, Cl	chlorination of the aromatic ring	-129	-125
CC(C)(C)CC=Cc1cccc(O)c1 + nitric acid, O[N+](=O)[O-] → CC(C)(C)CC=Cc1ccc([N+](=O)[O-])c(O)c1 + water, O	nitration of the aromatic ring with nitric acid	-145	-136
CN(C)c1ccnc(S)n1 + chlorine, ClCl → CN(C)c1cc(Cl)nc(S)n1 + hydrogen chloride, Cl	chlorination of the aromatic ring	-130	-129
CN(C)c1ccnc(S)n1 + chlorine, ClCl → CN(CCl)c1ccnc(S)n1 + hydrogen chloride, Cl	chlorination of a saturated carbon	-132	-126
CN(C)c1ccnc(S)n1 + chlorine, ClCl → CN(C)c1nc(S)ncc1Cl + hydrogen chloride, Cl	chlorination of the aromatic ring	-96	-92
CN(C)c1ccnc(S)n1 + nitric acid, O[N+](=O)[O-] → CN(C)c1nc(S)ncc1[N+](=O)[O-] + water, O	nitration of the aromatic ring with nitric acid	-98	-88
C#Cc1cccc(C(=O)OCC(=O)O)c1 + methane, C → C#Cc1cccc(C)c1 + O=COCC(=O)O	exchange of groups with methane	41	27
C#Cc1cccc(C(=O)OCC(=O)O)c1 + water, O → C#Cc1cccc(C(=O)O)c1 + O=C(O)CO	hydrolysis of the C(=O)-O bond	5	-4
C#Cc1cccc(C(=O)OCC(=O)O)c1 + nitric acid, O[N+](=O)[O-] → C#Cc1cc(C(=O)OCC(=O)O)ccc1[N+](=O)[O-] + water, O	nitration of the aromatic ring with nitric acid	-101	-95
C#Cc1cccc(C(=O)OCC(=O)O)c1 + nitric acid, O[N+](=O)[O-] → C#Cc1cc(C(=O)OCC(=O)O)cc([N+](=O)[O-])c1 + water, O	nitration of the aromatic ring with nitric acid	-119	-113
CC(C)c1cc(F)[nH]n1 + chlorine, ClCl → CC(CCl)c1cc(F)[nH]n1 + hydrogen chloride, Cl	chlorination of a saturated carbon	-119	-117
CC(C)c1cc(F)[nH]n1 + nitric acid, O[N+](=O)[O-] → CC(C)c1n[nH]c(F)c1[N+](=O)[O-] + water, O	nitration of the aromatic ring with nitric acid	-104	-96
CC(C)c1cc(F)[nH]n1 + chlorine, ClCl → CC(C)c1n[nH]c(F)c1Cl + hydrogen chloride, Cl	chlorination of the aromatic ring	-102	-100